# Conformers (calculated, isolated molecules, atoms numbered as in the SMILES, hydrogens last, machine-learned potential, ±0.1 kcal/mol)

## CC(=O)CCBc1ccncc1

conformer: shape | ΔE (kcal/mol)
1: C1-C2-C4-C5 171°; C2-C4-C5-B6 169°; C4-C5-B6-C7 157°; C5-B6-C7-C8 0° | 0.00
2: C1-C2-C4-C5 -117°; C2-C4-C5-B6 -175°; C4-C5-B6-C7 84°; C5-B6-C7-C8 -175° | 1.74

## CC(=O)NBCN(C)C

1: C1-C2-N4-B5 1°; C2-N4-B5-C6 177°; N4-B5-C6-N7 15°; B5-C6-N7-C8 79° | 0.00
2: C1-C2-N4-B5 -176°; C2-N4-B5-C6 178°; N4-B5-C6-N7 15°; B5-C6-N7-C8 79° | 2.05
3: C1-C2-N4-B5 1°; C2-N4-B5-C6 177°; N4-B5-C6-N7 156°; B5-C6-N7-C8 174° | 2.74
4: C1-C2-N4-B5 179°; C2-N4-B5-C6 0°; N4-B5-C6-N7 180°; B5-C6-N7-C8 69° | 4.55
5: C1-C2-N4-B5 0°; C2-N4-B5-C6 180°; N4-B5-C6-N7 -180°; B5-C6-N7-C8 -63° | 5.07

## CC(=O)NBCOc1ccccc1

1: C1-C2-N4-B5 1°; C2-N4-B5-C6 178°; N4-B5-C6-O7 6°; B5-C6-O7-C8 78°; C6-O7-C8-C9 0° | 0.00
2: C1-C2-N4-B5 0°; C2-N4-B5-C6 180°; N4-B5-C6-O7 179°; B5-C6-O7-C8 180°; C6-O7-C8-C9 180° | 2.04
3: C1-C2-N4-B5 180°; C2-N4-B5-C6 0°; N4-B5-C6-O7 -179°; B5-C6-O7-C8 180°; C6-O7-C8-C9 0° | 2.04
4: C1-C2-N4-B5 0°; C2-N4-B5-C6 -177°; N4-B5-C6-O7 -162°; B5-C6-O7-C8 63°; C6-O7-C8-C9 7° | 2.15
5: C1-C2-N4-B5 -179°; C2-N4-B5-C6 -1°; N4-B5-C6-O7 178°; B5-C6-O7-C8 -69°; C6-O7-C8-C9 174° | 2.92